Electron affinities of radicals, computed (isolated molecules, 298.15 K, ±0.02 eV):

| radical | anion | electron affinity (eV) |
| --- | --- | --- |
| [CH2]C(=O)c1cccc(OC)c1 | [CH2-]C(=O)c1cccc(OC)c1 | 2.096 |